Isomers, computed (gas phase, 298.15 K)

C8H12Cl2 (±0.8 kJ/mol):

| isomer | enthalpy above the lowest of these (kJ/mol) |
| --- | --- |
| ClC[C@@H]1CCC=C[C@H]1CCl | 0.0 |
| ClC[C@@H]1CCC=C[C@@H]1CCl | 5.2 |

C15H27ClN2O2 (±1.3 kJ/mol):

| isomer | enthalpy above the lowest of these (kJ/mol) |
| --- | --- |
| CO[C@@H](Cl)[C@@H]1CCC[C@@H]2CCC[C@@H](N)[C@]2(/C=N/O)CC1 | 0.0 |
| CO[C@@H](Cl)[C@@H]1CCC[C@H]2CCC[C@@H](N)[C@]2(/C=N\O)CC1 | 15.0 |
| CO[C@@H](Cl)[C@@H]1CCC[C@@H]2CCC[C@H](N)[C@]2(/C=N\O)CC1 | 24.2 |
| CO[C@@H](Cl)[C@@H]1CCC[C@H]2CCC[C@H](N)[C@@]2(/C=N\O)CC1 | 37.6 |

C12H13F3O (±3 kJ/mol):

| isomer | enthalpy above the lowest of these (kJ/mol) |
| --- | --- |
| C=C[C@@H](CO)Cc1ccc(C(F)(F)F)cc1 | 0.0 |
| COc1ccc([C@@H]2CC[C@H]2C(F)(F)F)cc1 | 29.1 |

C16H18O (±1.1 kJ/mol):

| isomer | enthalpy above the lowest of these (kJ/mol) |
| --- | --- |
| CC(=O)C[C@H]1C=C[C@@H](c2ccc(C)cc2)C=C1 | 0.0 |
| CC(=O)C[C@H]1C=C[C@H](c2ccc(C)cc2)C=C1 | 0.1 |

C9H16F2N2O3 (±1.1 kJ/mol):

| isomer | enthalpy above the lowest of these (kJ/mol) |
| --- | --- |
| CC[C@@H]1O[C@@H](O)C[C@@]1(NCC(N)=O)C(F)F | 0.0 |
| CC[C@@H]1O[C@@H](O)C[C@]1(NCC(N)=O)C(F)F | 0.0 |
| CC[C@@H]1O[C@H](O)C[C@@]1(NCC(N)=O)C(F)F | 2.3 |
| CC[C@@H]1O[C@H](O)C[C@]1(NCC(N)=O)C(F)F | 3.0 |

C15H22N4 (±1.2 kJ/mol):

| isomer | enthalpy above the lowest of these (kJ/mol) |
| --- | --- |
| C#C[C@@H]1NCCCN(C#C)[C@@H]2N[C@@H]3NCC[C@@H]3C[C@@H]12 | 0.0 |
| C#C[C@@H]1NCCCN(C#C)[C@@H]2N[C@@H]3NCC[C@@H]3C[C@H]12 | 2.0 |
| C#C[C@@H]1NCCCN(C#C)[C@H]2N[C@@H]3NCC[C@@H]3C[C@@H]12 | 4.8 |
| C#C[C@@H]1NCCCN(C#C)[C@@H]2N[C@H]3NCC[C@@H]3C[C@@H]12 | 25.6 |